# Reaction enthalpies from bond strengths, calculated (gas phase, 298.15 K, bond dissociation enthalpies in kJ/mol, machine-learned potential, ±2 kJ/mol)

NCc1cccc(C(=O)NCC=O)c1 + F -> NCc1cccc(C(=O)NCF)c1 + C=O
Broken: C-C in NCc1cccc(C(=O)NCC=O)c1 322.9, F-H in F 570.3
Formed: C-F in NCc1cccc(C(=O)NCF)c1 454.1, C-H in C=O 368.5
ΔH = 893.2 - 822.6 = 70.6 kJ/mol

CSCOC(=O)NCC(C)=O + OO -> CC(=O)CNC(=O)O + CSCOO
Broken: C-O in CSCOC(=O)NCC(C)=O 401.2, O-O in OO 209.5
Formed: C-O in CC(=O)CNC(=O)O 457.8, O-O in CSCOO 183.3
ΔH = 610.7 - 641.1 = -30.4 kJ/mol